Computed conformers of NC(=O)NCc1nccnc1F (isolated molecules, atoms numbered as in the SMILES, hydrogens last, from a machine-learned potential, ±0.004 eV)

conformer: shape | ΔE (eV)
- 1: H13-N1-C2-O3 16°; N1-C2-N4-C5 -171°; C2-N4-C5-C6 166°; N4-C5-C6-N7 -7° | 0.000
- 2: H13-N1-C2-O3 -15°; N1-C2-N4-C5 166°; C2-N4-C5-C6 -88°; N4-C5-C6-N7 -24° | 0.020
- 3: H13-N1-C2-O3 -154°; N1-C2-N4-C5 15°; C2-N4-C5-C6 -91°; N4-C5-C6-N7 87°; hydrogen bond N1-H···N7 2.16 Å | 0.036
- 4: H13-N1-C2-O3 16°; N1-C2-N4-C5 168°; C2-N4-C5-C6 -99°; N4-C5-C6-N7 -19° | 0.050
- 5: H13-N1-C2-O3 14°; N1-C2-N4-C5 -169°; C2-N4-C5-C6 71°; N4-C5-C6-N7 -127° | 0.073